Dissociation curves (computed, gas phase, molecules kept rigid in the shapes that they have in contact, zero with the same shapes far apart, machine-learned potential, ±0.4 kJ/mol):

C=C[C@@H]1CO1 and methylamine (CN), C···N

distance (Å)  energy (kJ/mol)
2.81          -6.7
3.01          -17.3
3.21          -19.6
3.41          -18.4
3.61          -15.9
3.91          -12.1
4.21          -8.9
4.71          -5.3
5.21          -3.3
6.21          -1.5
7.21          -0.8
9.21          -0.3

C#CP(C)C and hydrogen sulfide (S), P···S

distance (Å)  energy (kJ/mol)
3.46          -7.5
3.66          -12.5
3.86          -13.7
4.06          -13.0
4.26          -11.5
4.56          -8.9
4.86          -6.7
5.36          -4.1
5.86          -2.6
6.86          -1.1
7.86          -0.6
9.86          -0.2

CCO[SiH3] and tetrahydrofuran (C1CCOC1), Si···C

distance (Å)  energy (kJ/mol)
3.79          -8.3
3.99          -14.9
4.19          -16.4
4.39          -15.5
4.59          -13.6
4.89          -10.6
5.19          -7.9
5.69          -4.8
6.19          -3.0
7.19          -1.3
8.19          -0.7
10.19         -0.2

dimethyl sulfone (CS(C)(=O)=O) and hydrogen peroxide (OO), O···H

distance (Å)  energy (kJ/mol)
1.43          -13.6
1.63          -38.1
1.83          -43.2
2.03          -40.5
2.23          -35.1
2.53          -26.5
2.83          -19.5
3.33          -11.7
3.83          -7.2
4.83          -3.1
5.83          -1.5
7.83          -0.6

CNC(=O)CN and acetic acid (CC(=O)O), C···O

distance (Å)  energy (kJ/mol)
2.70          -15.1
2.90          -29.1
3.10          -32.2
3.30          -30.5
3.50          -26.9
3.80          -21.1
4.10          -16.1
4.60          -10.3
5.10          -6.7
6.10          -3.2
7.10          -1.8
9.10          -0.8

BrC1=NCCO1 and hydrogen fluoride (F), N···H

distance (Å)  energy (kJ/mol)
1.32          -11.6
1.52          -42.7
1.72          -49.1
1.92          -45.8
2.12          -39.4
2.42          -29.5
2.72          -21.7
3.22          -13.1
3.72          -8.4
4.72          -3.9
5.72          -2.0
7.72          -0.9